Dissociation curves, calculated (gas phase, molecules kept rigid in the shapes that they have in contact, zero with the same shapes far apart, from a machine-learned potential, ±0.4 kJ/mol)

**C=CCN1CC1 and COC=O, N···C**

distance (Å)	energy (kJ/mol)
2.45	-9
2.65	-20
2.85	-22
3.05	-21
3.25	-18
3.55	-13
3.85	-10
4.35	-6
4.85	-3
5.85	-1
6.85	-1
8.85	0

**CO[C@@H](O)CN and c1cc[nH]c1, O···H**

distance (Å)	energy (kJ/mol)
1.57	-10
1.77	-25
1.97	-28
2.17	-27
2.37	-23
2.67	-18
2.97	-13
3.47	-8
3.97	-5
4.97	-3
5.97	-1
7.97	-1

**CC(=O)[O-] and CN(C)C, O···C**

distance (Å)	energy (kJ/mol)
2.98	-24
3.18	-35
3.38	-38
3.58	-36
3.78	-33
4.08	-28
4.38	-22
4.88	-16
5.38	-11
6.38	-7
7.38	-4
9.38	-2

**CNC and C1CCOC1, H···O**

distance (Å)	energy (kJ/mol)
1.69	-5
1.89	-16
2.09	-19
2.29	-18
2.49	-15
2.79	-11
3.09	-8
3.59	-5
4.09	-3
5.09	-1
6.09	-1
8.09	0

**N[C@@H](O)CBr and c1cc[nH]c1, Br···C**

distance (Å)	energy (kJ/mol)
3.49	-17
3.69	-29
3.89	-32
4.09	-30
4.29	-27
4.59	-21
4.89	-16
5.39	-10
5.89	-6
6.89	-3
7.89	-1
9.89	-1

**COC and CC(C)(C)C, O···C**

distance (Å)	energy (kJ/mol)
3.21	-6
3.41	-10
3.61	-11
3.81	-10
4.01	-9
4.31	-7
4.61	-5
5.11	-3
5.61	-2
6.61	-1
7.61	0
9.61	0